Vibrations, calculated (isolated molecules, harmonic):

**C/C(=C\C(F)(F)F)c1nnnc(C(=O)Oc2cscn2)c1O, C11H7F3N4O3S**

Vibrational wavenumbers, cm⁻¹: 6, 15, 25, 53, 57, 72, 84, 108, 125, 169, 184, 197, 209, 257, 283, 310, 312, 342, 370, 396, 421, 460, 466, 502, 531, 547, 559, 580, 587, 628, 635, 664, 685, 704, 734, 746, 765, 800, 818, 836, 839, 866, 874, 877, 901, 911, 927, 968, 990, 1041, 1065, 1122, 1150, 1174, 1180, 1210, 1258, 1271, 1305, 1329, 1356, 1376, 1395, 1416, 1436, 1449, 1466, 1483, 1496, 1542, 1553, 1620, 1700, 1734, 3068, 3130, 3187, 3240, 3269, 3312, 3425
Zero-point energy: 485.4 kJ/mol
Entropy at 298.15 K (vibrations below 60 cm^-1 counted as 60): 602.5 J/(mol K)
Rotational constants (GHz): 0.741, 0.091, 0.082

**C/C(=C/C(F)F)c1c(C(F)(F)F)c(N(C)CP(C)C)n(CO)c1O, C14H20F5N2O2P**

Vibrational wavenumbers, cm⁻¹: 24, 31, 44, 47, 52, 60, 72, 92, 114, 120, 132, 141, 145, 155, 161, 174, 185, 197, 200, 212, 220, 232, 246, 254, 278, 283, 299, 323, 334, 346, 381, 384, 405, 448, 478, 487, 498, 510, 537, 555, 567, 594, 607, 637, 665, 690, 713, 721, 734, 748, 760, 762, 816, 845, 850, 862, 886, 910, 951, 971, 1006, 1018, 1040, 1062, 1071, 1075, 1078, 1105, 1145, 1150, 1157, 1170, 1178, 1202, 1226, 1244, 1249, 1266, 1279, 1301, 1321, 1330, 1344, 1370, 1374, 1398, 1412, 1420, 1442, 1450, 1458, 1460, 1465, 1466, 1477, 1480, 1486, 1489, 1496, 1498, 1510, 1524, 1528, 1601, 1664, 1724, 2972, 3017, 3027, 3031, 3040, 3051, 3083, 3087, 3111, 3117, 3119, 3128, 3132, 3132, 3134, 3136, 3144, 3177, 3626, 3715
Zero-point energy: 893.2 kJ/mol
Entropy at 298.15 K (vibrations below 60 cm^-1 counted as 60): 727.0 J/(mol K)
Rotational constants (GHz): 0.265, 0.191, 0.157